Computed electron affinities of radicals (gas phase, 298.15 K, machine-learned potential, ±0.02 eV)

radical: anion; electron affinity (eV)
CO[C](N)C(=O)O: CO[C-](N)C(=O)O; 1.022
CC(C)(C)[C](N)C(=O)O: CC(C)(C)[C-](N)C(=O)O; 1.052
CC(C)[C](N)C(=O)O: CC(C)[C-](N)C(=O)O; 1.061
CN(C)[C](N)C(=O)O: CN(C)[C-](N)C(=O)O; 1.080
CSN[C](O)C(=O)O: CSN[C-](O)C(=O)O; 1.397
CS[C](N)C(=O)O: CS[C-](N)C(=O)O; 1.513
CP(C)[C](N)C(=O)O: CP(C)[C-](N)C(=O)O; 1.552
N#CN[C](CN)C(=O)O: N#CN[C-](CN)C(=O)O; 1.904
N[C](C(N)=O)C(=O)O: NC(=O)[C-](N)C(=O)O; 2.074
N#C[C](N)C(=O)O: N#C[C-](N)C(=O)O; 2.152
CS[N]C(O)C(=O)O: CS[N-]C(O)C(=O)O; 2.223
CS(=O)C(N[S])C(=O)O: CS(=O)C(N[S-])C(=O)O; 2.404
CS(=O)[C](NS)C(=O)O: CS(=O)[C-](NS)C(=O)O; 2.421
[CH2]S(=O)C(NS)C(=O)O: [CH2-]S(=O)C(NS)C(=O)O; 2.730
N#C[N]C(CN)C(=O)O: N#C[N-]C(CN)C(=O)O; 3.349
COC(N)C([O])=O: COC(N)C(=O)[O-]; 3.743
CP(C)C(N)C([O])=O: CP(C)C(N)C(=O)[O-]; 3.776
CONC(O)C([O])=O: CONC(O)C(=O)[O-]; 4.161
NC(=O)C(N)C([O])=O: NC(=O)C(N)C(=O)[O-]; 4.253
N#CNC(CN)C([O])=O: N#CNC(CN)C(=O)[O-]; 4.497